## Proton affinities of N#CCOCF, calculated (gas phase, 298.15 K, machine-learned potential, ±0.018 eV)

ion formed	atom	proton affinity (eV)
[NH+]#CCOCF	N	7.962
N#CC[OH+]CF	O	7.087